**Geometry, calculated (isolated molecules, Å, at the energy minimum)**

23
C10H9F3S
H -3.058 2.084 -1.012
C -0.856 0.110 0.251
H 1.288 0.357 -1.459
H -0.697 1.237 -1.519
F -2.672 0.947 -3.328
C -1.355 0.798 -0.780
S 2.651 -1.388 3.719
C -3.318 0.433 -2.273
C 0.567 -0.143 0.510
H 3.952 -1.611 3.510
H -1.544 -0.293 0.987
C 3.257 -0.642 1.113
H 0.180 -0.757 2.528
H 4.298 -0.831 1.339
H -3.399 0.567 -0.173
H 3.646 -0.070 -0.911
F -3.159 -0.893 -2.320
C 2.886 -0.208 -0.155
F -4.622 0.683 -2.447
C 1.557 0.040 -0.462
C -2.821 1.020 -0.976
C 0.942 -0.596 1.775
C 2.279 -0.841 2.084

Structure: FC(F)(F)C/C=C/c1cccc(S)c1

14
C3H7O3P
H 1.099 1.789 0.992
H 1.162 -2.598 -0.641
H -2.253 1.676 1.333
O -0.660 -1.793 -0.922
H 1.184 -1.184 -1.680
O -1.290 1.685 1.413
C 0.681 1.100 0.262
C 0.727 -1.608 -0.778
H -1.068 -0.934 -1.081
H 0.357 -0.983 1.581
C -0.807 1.204 0.256
P 1.346 -0.598 0.650
H 1.055 1.360 -0.728
O -1.532 0.883 -0.658

Structure: O=C(O)C[P@H]CO